Relaxed molecules: calculated positions (Å); atoms in no particular order

atom x y z
C1 -1.30 2.10 0.23
H2 -1.72 1.42 0.97
C3 3.08 2.50 -0.47
O4 0.85 0.27 1.68
C5 -2.21 -1.93 -1.34
P6 1.08 1.10 0.36
O7 -1.08 -1.29 0.77
C8 0.05 -1.97 1.02
C9 1.13 -1.13 1.65
H10 -2.07 -3.08 0.44
H11 -0.50 -0.74 -1.47
O12 0.96 0.32 -0.87
H13 -1.42 1.70 -0.77
O14 2.48 1.76 0.60
H15 -1.77 3.07 0.31
O16 -3.12 -2.51 -1.91
O17 0.10 2.31 0.51
H18 2.52 3.41 -0.65
O19 0.21 -3.14 0.81
H20 -1.29 -1.18 -2.96
H21 -3.07 -1.62 0.57
H22 4.09 2.74 -0.14
H23 2.06 -1.34 1.13
N24 -1.26 -1.20 -1.95
C25 -2.15 -2.03 0.17
H26 1.23 -1.44 2.69
H27 3.12 1.89 -1.37

Bonds of each atom but hydrogen, with their lengths:
C1: H2 1.09, H13 1.08, H15 1.08, O17 1.44
C3: O14 1.43, H18 1.08, H22 1.09, H27 1.09
O4: P6 1.58, C9 1.43
C5: O16 1.22, N24 1.34, C25 1.51
P6: O4 1.58, O12 1.46, O14 1.57, O17 1.56
O7: C8 1.34, C25 1.43
C8: O7 1.34, C9 1.51, O19 1.20
C9: O4 1.43, C8 1.51, H23 1.09, H26 1.09
O12: P6 1.46
O14: C3 1.43, P6 1.57
O16: C5 1.22
O17: C1 1.44, P6 1.56
O19: C8 1.20
N24: C5 1.34, H11 1.01, H20 1.01
C25: C5 1.51, O7 1.43, H10 1.09, H21 1.08

Double bonds: C5=O16, P6=O12, C8=O19

SMILES: COP(=O)(OC)OCC(=O)OCC(N)=O

Atoms in the order of the SMILES: C3, O14, P6, O12, O17, C1, O4, C9, C8, O19, O7, C25, C5, N24, O16

atom x y z
C1 0.51 0.13 -1.45
C2 -0.14 -0.40 1.47
F3 -0.78 -1.09 -3.00
H4 -0.87 1.70 -1.15
C5 -0.31 0.91 0.78
O6 0.49 -1.57 3.46
O7 0.58 0.67 3.50
O8 -0.39 -1.48 0.98
H9 0.24 -2.21 2.78
H10 -1.51 0.10 -0.83
C11 0.36 -0.36 2.93
C12 -0.64 0.74 -0.69
C13 0.22 -0.21 -2.92
O14 1.60 -0.09 -0.99
H15 -1.09 1.46 1.30
F16 1.28 -0.71 -3.53
H17 0.61 1.49 0.93
F18 -0.16 0.90 -3.57

Bonds of each atom but hydrogen, with their lengths:
C1: C12 1.51, C13 1.54, O14 1.20
C2: C5 1.49, O8 1.21, C11 1.54
F3: C13 1.33
C5: C2 1.49, C12 1.52, H15 1.09, H17 1.10
O6: H9 0.97, C11 1.33
O7: C11 1.20
O8: C2 1.21
C11: C2 1.54, O6 1.33, O7 1.20
C12: C1 1.51, H4 1.09, C5 1.52, H10 1.09
C13: C1 1.54, F3 1.33, F16 1.32, F18 1.34
O14: C1 1.20
F16: C13 1.32
F18: C13 1.34

Double bonds: C1=O14, C2=O8, O7=C11

SMILES: O=C(O)C(=O)CCC(=O)C(F)(F)F

Atoms in the order of the SMILES: O7, C11, O6, C2, O8, C5, C12, C1, O14, C13, F3, F18, F16

atom x y z
C1 -0.16 1.31 2.70
H2 -0.16 1.41 3.78
H3 0.92 -0.05 -3.20
H4 -1.16 0.25 -1.93
H5 0.82 1.61 2.30
C6 -0.31 -0.09 -1.34
Br7 -0.79 -2.51 -2.95
C8 0.96 -0.28 -2.15
H9 -0.92 1.96 2.27
C10 0.17 -1.46 -1.67
C11 -0.45 -0.38 1.10
H12 -0.05 1.47 0.18
H13 1.90 -0.10 -1.65
H14 -0.67 -1.43 0.99
H15 0.58 -2.08 -0.89
C16 -0.25 0.42 0.05
O17 -0.42 -0.05 2.41

Bonds of each atom but hydrogen, with their lengths:
C1: H2 1.08, H5 1.10, H9 1.09, O17 1.41
C6: H4 1.09, C8 1.52, C10 1.49, C16 1.48
Br7: C10 1.91
C8: H3 1.08, C6 1.52, C10 1.50, H13 1.08
C10: C6 1.49, Br7 1.91, C8 1.50, H15 1.08
C11: H14 1.08, C16 1.34, O17 1.35
C16: C6 1.48, C11 1.34, H12 1.08
O17: C1 1.41, C11 1.35

Double bond: C11=C16

SMILES: CO/C=C/[C@H]1C[C@@H]1Br

Atoms in the order of the SMILES: C1, O17, C11, C16, C6, C8, C10, Br7

atom x y z
C1 -0.36 -1.19 2.67
C2 0.29 -0.14 -2.07
H3 -2.56 -1.00 -0.87
C4 0.28 1.76 -3.56
C5 1.91 -1.98 2.89
C6 2.34 -0.95 2.07
H7 -1.38 1.41 2.09
O8 -2.02 0.21 0.63
H9 1.76 0.75 0.89
C10 -0.96 0.24 -1.57
C11 -1.57 1.39 -2.07
C12 0.90 0.62 -3.07
H13 -2.53 1.69 -1.67
H14 0.76 2.35 -4.33
C15 -1.63 -0.57 -0.49
H16 3.39 -0.85 1.83
H17 1.87 0.31 -3.46
C18 1.42 -0.04 1.54
H19 2.62 -2.69 3.29
H20 -1.44 3.04 -3.44
C21 0.55 -2.10 3.18
H22 0.77 -1.02 -1.68
H23 0.21 -2.91 3.82
H24 -1.42 -1.29 2.89
H25 -0.42 1.53 0.61
C26 -0.95 2.15 -3.06
C27 0.07 -0.15 1.84
H28 -0.97 -1.39 -0.18
C29 -0.93 0.83 1.29

Bonds of each atom but hydrogen, with their lengths:
C1: C21 1.38, H24 1.09, C27 1.40
C2: C10 1.40, C12 1.40, H22 1.08
C4: C12 1.39, H14 1.08, C26 1.38
C5: C6 1.38, H19 1.08, C21 1.40
C6: C5 1.38, H16 1.08, C18 1.40
O8: C15 1.42, C29 1.42
C10: C2 1.40, C11 1.39, C15 1.51
C11: C10 1.39, H13 1.08, C26 1.39
C12: C2 1.40, C4 1.39, H17 1.09
C15: H3 1.09, O8 1.42, C10 1.51, H28 1.10
C18: C6 1.40, H9 1.08, C27 1.39
C21: C1 1.38, C5 1.40, H23 1.09
C26: C4 1.38, C11 1.39, H20 1.08
C27: C1 1.40, C18 1.39, C29 1.50
C29: H7 1.09, O8 1.42, H25 1.10, C27 1.50

Aromatic bonds: C1:C21, C1:C27, C2:C10, C2:C12, C4:C12, C4:C26, C5:C6, C5:C21, C6:C18, C10:C11, C11:C26, C18:C27

SMILES: c1ccc(COCc2ccccc2)cc1

Atoms in the order of the SMILES: C5, C21, C1, C27, C29, O8, C15, C10, C11, C26, C4, C12, C2, C18, C6